Isomers (computed, isolated molecules, 298.15 K)

C7H10N4O (±0.5 kcal/mol):

| isomer | relative enthalpy (kcal/mol) |
| --- | --- |
| CC(=O)Nc1ccc(CN)nn1 | 0.0 |
| CN(C)c1ccc(C(N)=O)nn1 | 1.7 |
| C(=N\c1ncon1)/[C@@H]1CCCN1 | 35.1 |

C11H17N3O2S3 (±0.3 kcal/mol):

| isomer | relative enthalpy (kcal/mol) |
| --- | --- |
| CS(=O)(=O)[C@@]1(/N=C/CSc2cscn2)CCCNC1 | 0.0 |
| CS(=O)(=O)[C@@]1(/N=C\CSc2cscn2)CCCNC1 | 5.8 |

C5H11NO3S (±0.2 kcal/mol):

| isomer | relative enthalpy (kcal/mol) |
| --- | --- |
| C[S@@](=O)C[C@H](CN)C(=O)O | 0.0 |
| C[S@@](=O)C[C@@H](CN)C(=O)O | 1.2 |

C10H19NO2 (±0.2 kcal/mol):

| isomer | relative enthalpy (kcal/mol) |
| --- | --- |
| CCO[C@@H]1CCC[C@@H](NC(C)=O)C1 | 0.0 |
| CCO[C@@H]1CCC[C@H](NC(C)=O)C1 | 0.7 |